Reaction energies (computed, gas phase, 298.15 K, ±0.6 kcal/mol)

| reaction | reaction enthalpy (kcal/mol) | ΔG (kcal/mol) | log10 K |
| --- | --- | --- | --- |
| CC(=O)CCC(CN)C1CO1 + ClCl (chlorine) = CC(=O)CCC(C(N)Cl)C1CO1 + Cl (hydrogen chloride) | -35.8 | -34.8 | 25.5 |
| CC(=O)CCC(CN)C1CO1 + CN (methylamine) = CN=C(C)CCC(CN)C1CO1 + O (water) | 0.8 | 2.0 | -1.5 |
| CC(=O)CCC(CN)C1CO1 + C (methane) = CC(=O)CCCC1CO1 + CCN (ethylamine) | 4.0 | 1.7 | -1.3 |
| CC(=O)CCC(CN)C1CO1 + ClCl (chlorine) = NCC(CCC(=O)CCl)C1CO1 + Cl (hydrogen chloride) | -25.3 | -24.4 | 17.9 |
| CC(=O)NC(C)CN + C (methane) = CCN (ethylamine) + CCNC(C)=O | 7.4 | 4.6 | -3.4 |
| CC(=O)NC(C)CN + C (methane) = CC(=O)NC(C)C + CN (methylamine) | 6.4 | 3.9 | -2.9 |
| CC(=O)NC(C)CN + ClCl (chlorine) = CC(=O)NC(CN)CCl + Cl (hydrogen chloride) | -28.8 | -28.4 | 20.8 |
| CC(=O)NC(C)CN + ClCl (chlorine) = CC(=O)NC(C)C(N)Cl + Cl (hydrogen chloride) | -35.2 | -34.6 | 25.4 |